Conformers (computed, isolated molecules, atoms numbered as in the SMILES, hydrogens last, machine-learned potential, ±0.4 kJ/mol)

**CSc1nc(N(C)C)co1**

| conformer | shape | ΔE (kJ/mol) |
| --- | --- | --- |
| 1 | C1-S2-C3-N4 1°; N4-C5-N6-C7 41° | 0.00 |
| 2 | C1-S2-C3-N4 177°; N4-C5-N6-C7 39° | 6.31 |

**CSc1nc(S)co1**

| conformer | shape | ΔE (kJ/mol) |
| --- | --- | --- |
| 1 | C1-S2-C3-N4 1°; N4-C5-S6-H12 57° | 0.00 |
| 2 | C1-S2-C3-N4 -1°; N4-C5-S6-H12 179° | 3.82 |
| 3 | C1-S2-C3-N4 176°; N4-C5-S6-H12 52° | 7.85 |
| 4 | C1-S2-C3-N4 178°; N4-C5-S6-H12 177° | 11.60 |

**Cc1coc(C(C)C)n1**

| conformer | shape | ΔE (kJ/mol) |
| --- | --- | --- |
| 1 | O4-C5-C6-C7 -62° | 0.00 |
| 2 | O4-C5-C6-C7 119° | 1.22 |

**Cc1coc(C=O)n1**

| conformer | shape | ΔE (kJ/mol) |
| --- | --- | --- |
| 1 | O4-C5-C6-O7 0° | 0.00 |
| 2 | O4-C5-C6-O7 -180° | 8.73 |

**Cc1coc(CN)n1**

| conformer | shape | ΔE (kJ/mol) |
| --- | --- | --- |
| 1 | O4-C5-C6-N7 -179°; C5-C6-N7-H15 -58° | 0.00 |
| 2 | O4-C5-C6-N7 156°; C5-C6-N7-H15 38° | 5.49 |
| 3 | O4-C5-C6-N7 -56°; C5-C6-N7-H15 63° | 7.31 |

**Cc1coc(O)n1**

| conformer | shape | ΔE (kJ/mol) |
| --- | --- | --- |
| 1 | O4-C5-O6-H12 -180° | 0.00 |
| 2 | O4-C5-O6-H12 0° | 9.13 |